Computed isomers (isolated molecules, 298.15 K)

C14H12ClN5O2S (±4 kJ/mol):

| isomer | relative enthalpy (kJ/mol) |
| --- | --- |
| CNCOc1ncc(Cl)c(NC(=O)c2nsc3ccccc23)n1 | 0 |
| CNc1cnc2cc(SCCl)c3c(C(=O)OC)cnnc3c2n1 | 137 |

C9H13NO (±0.9 kJ/mol):

| isomer | relative enthalpy (kJ/mol) |
| --- | --- |
| CC/C(Cc1ccco1)=N\C | 0 |
| CC/C(Cc1ccco1)=N/C | 2 |

C5H10O3S (±1.7 kJ/mol):

| isomer | relative enthalpy (kJ/mol) |
| --- | --- |
| O=C(O)CSCCCO | 0 |
| COCSCOC(C)=O | 69 |
| COCSCC(=O)OC | 79 |

C11H21F3OSi (±1.1 kJ/mol):

| isomer | relative enthalpy (kJ/mol) |
| --- | --- |
| C[Si](C)(C)[C@@H]1CCCCC[C@@H]1OC(F)(F)F | 0 |
| C[Si](C)(C)[C@@H]1CCCCC[C@H]1OC(F)(F)F | 6 |

C11H19NO (±1 kJ/mol):

| isomer | relative enthalpy (kJ/mol) |
| --- | --- |
| C[C@H]1C[C@@H](C(=O)NC2CCCC2)C1 | 0 |
| C[C@H]1C[C@H](C(=O)NC2CCCC2)C1 | 3 |

C11H15N3O3S (±3 kJ/mol):

| isomer | relative enthalpy (kJ/mol) |
| --- | --- |
| NS(=O)(=O)[C@@H]1CCC[C@H]2OCc3ncncc3[C@@H]12 | 0 |
| C=CCNc1nc([C@@H](O)SC)cnc1C(=O)OC | 61 |
| CN(CS(N)(=O)=O)c1ccc(CCO)c(C#N)c1 | 71 |
| CC(C)(C)c1onc2ccc(S(N)(=O)=O)c(N)c12 | 113 |
| O=[N+]([O-])[C@@H](c1ccoc1)[C@@H]1CS[C@H]2NCNC[C@@H]12 | 339 |